Distorted molecules, calculated positions (Å), displacements from the relaxed shape (Å), forces (eV/Å, ±0.009) and work on the way back, half of force times distance (eV). Atoms in the order of the SMILES, hydrogens last

CO/C=C/C(=O)COC

19
positions, displacements, forces, work
C 3.03 1.35 -0.65 0.06 0.05 -0.01 -4.62 -3.33 1.15 0.23
O 3.00 -0.02 -1.15 0.01 -0.04 0.10 5.06 0.95 -1.94 0.09
C 2.05 -0.82 -1.14 0.18 -0.11 -0.02 -8.84 8.33 6.84 1.32
C 0.67 -0.23 -0.43 -0.07 0.13 0.05 4.14 -11.90 -6.95 1.09
C -0.36 -1.34 -0.40 0.00 -0.01 0.07 0.44 0.09 -1.16 0.04
O -0.33 -2.48 -0.95 -0.01 -0.06 0.06 0.85 2.34 0.96 0.05
C -1.65 -0.99 0.24 -0.01 -0.05 -0.01 1.05 2.19 0.49 0.06
O -1.56 0.34 0.82 0.00 0.00 0.01 -0.40 -1.02 -0.25 0.00
C -2.76 0.72 1.49 -0.01 0.03 0.01 1.84 3.37 -3.55 -0.02
H 3.96 1.69 -0.72 0.02 -0.05 0.13 3.37 1.38 -1.15 0.08
H 2.19 1.85 -1.12 0.01 -0.07 -0.05 0.51 0.39 0.10 0.01
H 2.86 1.17 0.40 0.04 -0.04 -0.03 -0.48 0.64 0.51 0.03
H 1.98 -1.67 -1.58 0.02 0.00 0.03 0.49 -5.22 -2.77 0.04
H 0.69 0.57 0.05 0.09 -0.01 0.03 -0.23 6.20 3.77 -0.02
H -2.42 -1.14 -0.47 0.04 -0.14 0.00 -1.13 0.75 -1.45 0.08
H -1.89 -1.76 0.89 -0.07 -0.06 -0.13 -0.15 -1.22 2.23 0.10
H -2.91 0.19 2.27 0.05 0.20 -0.03 -1.05 -4.00 4.72 0.50
H -2.68 1.73 1.94 -0.06 0.05 0.05 0.25 -0.17 -1.00 0.04
H -3.56 0.64 0.80 0.04 -0.04 0.01 -1.07 0.23 -0.56 0.03

Sum of the work: 3.74 eV. Energy above the relaxed shape: 3.96 eV

ClC[C@H]1C=CCC[C@H]1C1CC1

26
positions, displacements, forces, work
Cl 2.98 -1.15 -1.29 0.00 0.00 0.00 -0.02 0.01 -0.03 0.00
C 1.23 -1.14 -1.69 0.00 0.00 0.00 0.06 0.02 0.02 0.00
C 0.58 0.18 -1.33 0.00 0.00 0.00 0.00 0.00 -0.01 0.00
C -0.81 0.22 -1.91 0.00 0.00 0.00 0.00 -0.01 -0.01 0.00
C -1.85 0.81 -1.31 0.00 0.00 0.00 -0.02 0.02 0.02 0.00
C -1.75 1.50 0.01 0.00 0.00 0.00 -0.01 0.00 -0.01 0.00
C -0.29 1.72 0.41 0.00 0.00 0.00 -0.07 -0.12 0.08 0.00
C 0.55 0.47 0.18 0.00 0.00 0.00 0.41 -0.36 -0.16 0.00
C 0.01 -0.70 0.98 0.00 0.00 0.00 -3.41 1.52 -1.69 0.00
C 0.63 -1.74 1.66 -0.32 -0.05 0.04 11.41 1.31 -1.61 1.89
C 0.20 -0.71 2.47 0.00 0.00 0.00 -2.86 1.54 2.63 0.00
H 1.18 -1.32 -2.76 0.00 0.00 0.00 -0.01 0.00 0.02 0.00
H 0.78 -1.97 -1.16 0.00 0.00 0.00 -0.01 -0.02 0.01 0.00
H 1.18 0.97 -1.80 0.00 0.00 0.00 0.00 0.01 0.00 0.00
H -0.95 -0.25 -2.88 0.00 0.00 0.00 0.00 0.00 -0.01 0.00
H -2.82 0.78 -1.80 0.00 0.00 0.00 0.01 0.00 0.00 0.00
H -2.28 2.45 -0.03 0.00 0.00 0.00 0.00 0.01 -0.01 0.00
H -2.26 0.91 0.77 0.00 0.00 0.00 0.01 0.00 -0.01 0.00
H 0.13 2.54 -0.19 0.00 0.00 0.00 0.03 -0.04 0.01 0.00
H -0.23 2.03 1.46 0.00 0.00 0.00 0.00 0.00 0.01 0.00
H 1.57 0.66 0.52 0.00 0.00 0.00 0.05 -0.04 0.03 0.00
H -0.93 -1.11 0.63 0.00 0.00 0.00 -0.67 0.80 -0.07 0.00
H 2.01 -1.52 1.47 0.00 0.00 0.00 -3.51 -0.88 0.47 0.00
H 0.66 -2.72 1.65 0.00 0.00 0.00 -1.22 -4.16 0.15 0.00
H 0.76 0.11 2.90 0.00 0.00 0.00 0.45 -0.45 -0.03 0.00
H -0.60 -1.08 3.09 0.00 0.00 0.00 -0.60 0.82 0.21 0.00

Sum of the work: 1.89 eV. Energy above the relaxed shape: 2.34 eV

C=C[C@H](Br)S/C=C\C(N)=O

18
positions, displacements, forces, work
C 0.90 3.50 -1.68 -0.06 -0.01 0.01 6.82 -1.35 1.12 0.19
C 1.33 2.60 -0.75 0.00 -0.01 0.03 -5.22 1.90 -1.87 0.04
C 0.30 1.84 0.02 -0.06 -0.02 -0.04 3.02 -0.04 1.12 0.11
Br 0.59 2.48 2.00 -0.01 0.07 0.06 -0.19 -0.43 -0.75 0.04
S 0.65 0.10 -0.22 0.03 0.01 -0.03 -1.31 -0.35 0.99 0.04
C -0.66 -0.54 0.82 0.03 -0.04 0.04 0.25 0.11 -0.92 0.02
C -1.04 -1.83 0.97 0.00 -0.05 0.05 1.78 1.35 -1.07 0.06
C -0.30 -2.89 0.26 0.01 -0.04 0.03 1.28 1.83 -0.86 0.04
N -0.74 -4.16 0.45 0.01 -0.04 0.01 0.35 0.41 -0.32 0.01
O 0.66 -2.49 -0.46 0.00 0.12 0.03 -1.68 -2.00 1.20 0.10
H -0.03 3.75 -1.84 0.06 0.00 0.00 -5.14 1.05 -0.66 0.15
H 1.65 4.06 -2.29 -0.03 0.03 0.01 -0.72 -0.65 0.62 0.00
H 2.29 2.40 -0.62 -0.09 0.03 0.01 3.78 -0.84 0.61 0.18
H -0.65 2.20 -0.15 0.01 0.06 0.03 -1.86 0.23 -0.40 0.01
H -1.25 0.25 1.28 -0.01 -0.02 -0.04 0.19 -0.19 0.15 0.00
H -1.84 -1.98 1.59 0.03 0.05 0.02 -1.64 -0.73 1.22 0.03
H -0.27 -4.86 -0.12 0.06 0.00 -0.03 -0.60 -0.01 0.42 0.02
H -1.62 -4.28 0.94 -0.01 0.01 0.02 0.89 -0.30 -0.59 0.01

Sum of the work: 1.05 eV. Energy above the relaxed shape: 0.98 eV

N[C@H](O)C(=O)NCBr

15
positions, displacements, forces, work
N -1.83 -0.60 -0.45 0.02 -0.05 -0.01 -1.77 1.97 2.31 0.08
C -1.24 0.68 -0.51 -0.06 -0.05 -0.03 3.34 2.37 1.75 0.19
O -1.26 1.30 -1.77 0.01 -0.07 -0.05 1.46 0.90 -0.43 0.01
C 0.29 0.60 -0.09 -0.01 0.04 0.03 -0.57 -1.85 -0.08 0.04
O 1.14 1.24 -0.67 -0.01 0.02 0.00 -0.06 0.20 0.37 0.00
N 0.54 -0.34 0.92 -0.01 -0.01 0.04 0.16 1.78 -1.40 0.04
C 1.90 -0.62 1.27 0.03 0.03 0.02 -2.08 -2.73 1.31 0.06
Br 2.64 -2.14 0.17 0.03 0.01 -0.03 -0.16 0.25 0.21 0.00
H -2.82 -0.37 -0.46 0.02 0.05 0.05 -0.23 -0.91 -0.04 0.03
H -1.62 -1.15 -1.22 -0.07 -0.04 0.01 0.60 -1.02 -1.87 0.01
H -1.57 1.44 0.35 0.07 0.09 0.05 -0.46 -1.77 -1.71 0.14
H -0.33 1.72 -1.92 0.06 -0.01 -0.03 -2.08 -1.11 0.58 0.07
H -0.26 -0.96 1.03 -0.05 -0.01 -0.07 0.55 -0.13 0.31 0.02
H 2.54 0.16 1.00 0.02 -0.03 -0.05 0.60 1.06 0.23 0.02
H 1.87 -1.06 2.33 -0.06 -0.08 0.05 0.69 0.99 -1.55 0.10

Sum of the work: 0.79 eV. Energy above the relaxed shape: 0.80 eV

N#CC[C@H](CN)[C@H]1CO1

19
positions, displacements, forces, work
N -1.98 1.40 2.21 0.02 -0.01 0.04 5.98 -1.26 -2.58 -0.01
C -0.88 1.23 1.69 0.09 -0.15 0.03 -8.81 1.95 3.55 0.49
C 0.30 1.27 0.94 -0.03 -0.02 -0.04 2.13 0.35 1.10 0.06
C 0.36 0.08 0.00 0.00 -0.03 0.01 0.36 1.96 -2.00 0.04
C -0.74 0.35 -1.13 -0.05 0.09 -0.03 5.24 -5.04 -0.23 0.35
N -0.55 1.51 -1.81 -0.07 0.01 0.04 1.52 2.36 -3.74 0.12
C 0.15 -1.22 0.67 -0.04 -0.03 -0.04 3.22 1.66 -2.01 0.05
C 0.90 -2.35 0.25 -0.04 0.04 -0.06 1.36 -2.06 -0.86 0.04
O 1.28 -1.66 1.39 -0.05 -0.03 -0.07 0.68 0.74 1.78 0.09
H 1.04 1.21 1.76 -0.07 0.05 0.03 0.52 -0.24 -0.61 0.03
H 0.44 2.28 0.51 -0.05 0.06 0.06 -0.26 -0.80 -0.27 0.03
H 1.39 0.10 -0.39 0.04 -0.01 0.08 -0.42 -0.19 -0.35 0.02
H -0.68 -0.64 -1.69 0.00 0.00 0.04 -0.22 1.06 -0.08 0.00
H -1.57 0.30 -0.64 0.11 -0.02 0.00 -5.25 0.13 2.71 0.29
H -1.30 1.71 -2.48 -0.01 -0.02 -0.09 0.16 -0.16 0.84 0.04
H 0.25 1.33 -2.48 -0.04 -0.06 0.02 -0.77 0.64 1.02 -0.01
H -0.70 -1.30 1.14 0.05 0.03 -0.09 -4.36 -0.83 2.39 0.23
H 0.56 -3.34 0.52 0.02 0.03 0.00 -0.34 -0.29 -0.46 0.01
H 1.68 -2.31 -0.52 0.06 0.01 0.01 -0.73 0.04 -0.20 0.02

Sum of the work: 1.89 eV. Energy above the relaxed shape: 1.77 eV